**Conformers, calculated (gas phase, atoms numbered as in the SMILES, hydrogens last, machine-learned potential, ±0.004 eV)**

C[S@](=O)[C@@H]1C=C[C@H](O)C=C1:

{"conformer": "1", "shape": "C1-S2-C4-C5 178°; C6-C7-O8-H18 -63°; hydrogen bond O8-H···O3 1.95 Å", "energy_above_the_lowest_ev": 0.000}
{"conformer": "2", "shape": "C1-S2-C4-C5 59°; C6-C7-O8-H18 -59°", "energy_above_the_lowest_ev": 0.111}
{"conformer": "3", "shape": "C1-S2-C4-C5 -65°; C6-C7-O8-H18 -65°", "energy_above_the_lowest_ev": 0.153}
{"conformer": "4", "shape": "C1-S2-C4-C5 58°; C6-C7-O8-H18 68°", "energy_above_the_lowest_ev": 0.156}
{"conformer": "5", "shape": "C1-S2-C4-C5 56°; C6-C7-O8-H18 164°", "energy_above_the_lowest_ev": 0.162}

C[S@](=O)[C@@H]1C=C[C@@H](O)C=C1:

{"conformer": "1", "shape": "C1-S2-C4-C5 59°; C6-C7-O8-H18 61°", "energy_above_the_lowest_ev": 0.000}
{"conformer": "2", "shape": "C1-S2-C4-C5 -63°; C6-C7-O8-H18 65°", "energy_above_the_lowest_ev": 0.047}
{"conformer": "3", "shape": "C1-S2-C4-C5 179°; C6-C7-O8-H18 62°", "energy_above_the_lowest_ev": 0.070}
{"conformer": "4", "shape": "C1-S2-C4-C5 179°; C6-C7-O8-H18 -76°", "energy_above_the_lowest_ev": 0.124}
{"conformer": "5", "shape": "C1-S2-C4-C5 -64°; C6-C7-O8-H18 -74°", "energy_above_the_lowest_ev": 0.128}

NC(=O)c1coc(C(=O)O)n1:

{"conformer": "1", "shape": "H12-N1-C2-O3 180°; N1-C2-C4-C5 -180°; O6-C7-C8-O9 0°; C7-C8-O10-H15 180°", "energy_above_the_lowest_ev": 0.000}
{"conformer": "2", "shape": "H12-N1-C2-O3 1°; N1-C2-C4-C5 -180°; O6-C7-C8-O9 0°; C7-C8-O10-H15 0°; hydrogen bond O10-H···N11 2.19 Å", "energy_above_the_lowest_ev": 0.011}
{"conformer": "3", "shape": "H12-N1-C2-O3 1°; N1-C2-C4-C5 180°; O6-C7-C8-O9 179°; C7-C8-O10-H15 180°", "energy_above_the_lowest_ev": 0.019}
{"conformer": "4", "shape": "H12-N1-C2-O3 0°; N1-C2-C4-C5 180°; O6-C7-C8-O9 -180°; C7-C8-O10-H15 0°", "energy_above_the_lowest_ev": 0.140}
{"conformer": "5", "shape": "H12-N1-C2-O3 180°; N1-C2-C4-C5 0°; O6-C7-C8-O9 0°; C7-C8-O10-H15 0°; hydrogen bond O10-H···N11 2.17 Å", "energy_above_the_lowest_ev": 0.255}